Calculated reaction enthalpies from bond strengths (isolated molecules, 298.15 K, bond dissociation enthalpies in kJ/mol, ±3 kJ/mol):

O=CC=CC(=O)OCc1ccc(C(F)(F)F)cc1 + Cl (hydrogen chloride) -> O=CC=CC(=O)Cl + OCc1ccc(C(F)(F)F)cc1; broken C-O in O=CC=CC(=O)OCc1ccc(C(F)(F)F)cc1 420.8, Cl-H in Cl (hydrogen chloride) 431.1; formed C-Cl in O=CC=CC(=O)Cl 349.1, O-H in OCc1ccc(C(F)(F)F)cc1 438.5; ΔH 851.9 - 787.6 = 64.3 kJ/mol